Relaxed molecules: calculated positions (Å); atoms in the order of the SMILES, hydrogens last

## C=CC[C@@H](CO)CCOC

atom x y z
C1 -3.475 0.519 0.699
C2 -2.800 -0.059 1.692
C3 -1.371 -0.520 1.665
C4 -0.560 -0.156 0.420
C5 -0.237 1.337 0.451
O6 0.141 1.873 -0.801
C7 0.680 -1.053 0.354
C8 1.491 -1.024 -0.926
O9 2.273 0.158 -0.997
C10 3.087 0.172 -2.153
H11 -3.022 0.743 -0.258
H12 -4.511 0.793 0.826
H13 -3.322 -0.241 2.626
H14 -1.372 -1.607 1.796
H15 -0.860 -0.127 2.550
H16 -1.165 -0.348 -0.471
H17 0.541 1.513 1.203
H18 -1.123 1.889 0.761
H19 0.995 1.475 -1.013
H20 0.353 -2.088 0.484
H21 1.346 -0.829 1.193
H22 0.833 -1.082 -1.801
H23 2.165 -1.888 -0.954
H24 3.783 -0.671 -2.145
H25 2.481 0.122 -3.060
H26 3.647 1.103 -2.143

Bonds of each atom but hydrogen, with their lengths:
C1: C2 1.333, H11 1.082, H12 1.079
C2: C1 1.333, C3 1.502, H13 1.085
C3: C2 1.502, C4 1.530, H14 1.095, H15 1.095
C4: C3 1.530, C5 1.528, C7 1.532, H16 1.094
C5: C4 1.528, O6 1.413, H17 1.096, H18 1.089
O6: C5 1.413, H19 0.966
C7: C4 1.532, C8 1.516, H20 1.093, H21 1.094
C8: C7 1.516, O9 1.419, H22 1.096, H23 1.096
O9: C8 1.419, C10 1.414
C10: O9 1.414, H24 1.093, H25 1.092, H26 1.086

Angles: C1–C2–C3 127°, C2–C3–C4 116°, C3–C4–C5 109°, C3–C4–C7 109°, C5–C4–C7 114°, C4–C5–O6 114°, C4–C7–C8 117°, C7–C8–O9 111°, C8–O9–C10 111°

## C/C(=N\O)Oc1ccccc1

atom x y z
C1 2.973 1.026 0.694
C2 1.594 0.472 0.629
N3 0.953 -0.093 1.575
O4 1.760 -0.117 2.736
O5 1.007 0.605 -0.588
C6 -0.288 0.106 -0.723
C7 -1.363 0.944 -0.475
C8 -2.650 0.464 -0.682
C9 -2.850 -0.838 -1.133
C10 -1.756 -1.662 -1.380
C11 -0.464 -1.191 -1.175
H12 3.241 1.457 -0.265
H13 3.674 0.239 0.959
H14 3.029 1.784 1.473
H15 1.183 -0.560 3.360
H16 -1.184 1.949 -0.124
H17 -3.497 1.107 -0.493
H18 -3.852 -1.207 -1.294
H19 -1.908 -2.671 -1.733
H20 0.399 -1.813 -1.359

Bonds of each atom but hydrogen, with their lengths:
C1: C2 1.488, H12 1.085, H13 1.087, H14 1.088
C2: C1 1.488, N3 1.275, O5 1.358
N3: C2 1.275, O4 1.414
O4: N3 1.414, H15 0.958
O5: C2 1.358, C6 1.394
C6: O5 1.394, C7 1.385, C11 1.385
C7: C6 1.385, C8 1.389, H16 1.079
C8: C7 1.389, C9 1.392, H17 1.080
C9: C8 1.392, C10 1.392, H18 1.080
C10: C9 1.392, C11 1.390, H19 1.080
C11: C6 1.385, C10 1.390, H20 1.080

Angles: C1–C2–N3 127°, C1–C2–O5 114°, N3–C2–O5 119°, C2–N3–O4 109°, C2–O5–C6 117°, O5–C6–C7 119°, O5–C6–C11 119°, C7–C6–C11 122°, C6–C7–C8 119°, C7–C8–C9 120°, C8–C9–C10 120°, C9–C10–C11 120°, C6–C11–C10 119°